Calculated geometry (gas phase, Å, at the energy minimum)

45
C15H21N6O2P
C 2.33 -1.46 1.07
H -2.47 2.42 -3.74
C -0.77 1.95 1.90
H 1.28 2.03 -2.28
H -0.80 -3.99 -2.03
H 3.45 1.01 0.83
H 1.75 -2.25 1.55
H 0.38 2.39 -3.75
H -0.46 0.77 3.46
C -0.53 1.17 0.78
C -2.32 -4.38 -0.54
N -0.67 -2.66 -0.45
H -2.68 -2.74 2.23
H 0.25 3.48 -2.36
N -1.57 3.08 0.11
H 3.31 -1.04 -2.08
N -0.44 1.75 3.23
C -1.23 -3.70 -1.08
H -3.39 2.08 -2.27
H 1.68 -2.05 -0.77
H -1.70 3.84 2.00
C 0.35 2.44 -2.66
N -2.85 -4.05 0.64
C -0.60 -1.18 1.47
O -0.76 -1.11 2.68
H 1.97 1.88 0.35
P -1.06 1.44 -2.06
H 1.65 0.22 2.24
H -1.01 2.28 3.87
C 2.45 0.90 0.38
H 4.24 -0.68 -0.60
N -1.39 3.06 1.46
C 0.19 -0.15 0.69
C -1.05 1.93 -0.30
N 2.56 -1.84 -0.32
H 3.30 -1.42 1.57
H -2.76 -5.21 -1.07
C -2.28 -3.03 1.27
H -2.34 3.51 -2.33
H 0.19 -0.44 -0.36
C -2.45 2.47 -2.65
O 2.58 0.48 -0.97
C -1.20 -2.33 0.73
C 1.64 -0.10 1.20
C 3.24 -0.79 -1.03
SMILES: CP(C)c1n[nH]c(N)c1[C@H](C(=O)c1cnccn1)[C@H]1CNCOC1

45
C15H21N6O2P
H 2.38 3.13 2.69
C 0.05 -0.25 -0.84
C -0.57 -0.14 0.52
H -3.84 -0.51 0.47
H 0.97 0.34 -0.79
C 1.04 -4.36 -0.74
H -2.74 -0.25 2.83
N 0.22 2.57 -1.18
H 2.50 -1.45 -0.66
C 1.44 2.65 2.42
H -2.46 2.18 -3.17
O 2.08 -3.41 -0.92
H 3.16 0.58 3.79
C -1.68 2.70 -2.63
P 1.77 0.93 1.85
C 0.28 3.89 -1.29
H 1.41 -2.14 0.55
C -0.63 4.62 -2.05
C 0.43 -1.67 -1.31
H 0.07 -4.13 -2.48
N -0.79 0.36 2.73
C -0.76 1.97 -1.86
H -2.84 -0.96 -0.76
C -0.65 -2.74 -1.19
N -1.62 4.02 -2.73
O -1.75 -0.09 -2.42
H 0.99 3.21 1.60
H -1.03 -2.76 -0.16
C -1.88 -0.41 0.91
H 1.44 0.36 4.21
H 0.77 -4.39 0.32
N -0.14 -4.07 -1.50
H 2.33 -0.90 3.33
H 1.07 4.40 -0.75
C -0.88 0.47 -1.78
H 1.45 -5.32 -1.04
H -1.49 -2.52 -1.84
C 0.05 0.35 1.70
N -2.97 -0.95 0.24
N -1.95 -0.10 2.22
C 1.65 -2.13 -0.52
C 2.21 0.17 3.46
H -0.57 5.69 -2.12
H 0.73 -1.60 -2.36
H 0.76 2.65 3.27
SMILES: CP(C)c1n[nH]c(N)c1[C@H](C(=O)c1cnccn1)[C@@H]1CNCOC1